Enthalpies of homolysis (calculated, gas phase, 298.15 K, some bonds left out, from a machine-learned potential, ±0.5 kcal/mol)

**O=CCOC(=O)C(O)Cl**

| bond | radicals formed | enthalpy of homolysis (kcal/mol) |
| --- | --- | --- |
| O-H | [O]C(Cl)C(=O)OCC=O + [H] | 111.2 |
| C-O | [O]CC=O + O=[C]C(O)Cl | 101.8 |
| C-H | O=C[CH]OC(=O)C(O)Cl + [H] | 90.8 |
| C-O | O=CCOC(=O)[CH]Cl + [OH] | 90.6 |
| C-H | O=[C]COC(=O)C(O)Cl + [H] | 89.9 |
| C-H | O=CCOC(=O)[C](O)Cl + [H] | 89.5 |
| C-C | O=[C]OCC=O + O[CH]Cl | 89.1 |
| C-C | [CH]=O + [CH2]OC(=O)C(O)Cl | 81.1 |
| C-Cl | O=CCOC(=O)[CH]O + [Cl] | 69.1 |

**O=CCOC(=O)C(O)S**

| bond | radicals formed | enthalpy of homolysis (kcal/mol) |
| --- | --- | --- |
| O-H | [O]C(S)C(=O)OCC=O + [H] | 106.8 |
| C-O | [O]CC=O + O=[C]C(O)S | 100.9 |
| C-H | O=C[CH]OC(=O)C(O)S + [H] | 90.5 |
| C-H | O=[C]COC(=O)C(O)S + [H] | 89.8 |
| S-H | O=CCOC(=O)C(O)[S] + [H] | 88.7 |
| C-C | O=[C]OCC=O + O[CH]S | 86.8 |
| C-H | O=CCOC(=O)[C](O)S + [H] | 81.6 |
| C-C | [CH]=O + [CH2]OC(=O)C(O)S | 81.2 |
| C-O | O=CCOC(=O)[CH]S + [OH] | 80.0 |
| C-S | O=CCOC(=O)[CH]O + [SH] | 59.0 |

**CC(=O)C(O)COP(=O)(O)O**

| bond | radicals formed | enthalpy of homolysis (kcal/mol) |
| --- | --- | --- |
| O-P | CC(=O)C(O)CO[P](=O)O + [OH] | 127.3 |
| O-H | CC(=O)C(O)COP([O])(=O)O + [H] | 118.2 |
| O-P | CC(=O)C(O)C[O] + O=[P](O)O | 116.9 |
| O-H | CC(=O)C([O])COP(=O)(O)O + [H] | 110.8 |
| C-H | CC(=O)C(O)[CH]OP(=O)(O)O + [H] | 99.9 |
| C-H | [CH2]C(=O)C(O)COP(=O)(O)O + [H] | 97.7 |
| C-O | [CH2]C(O)C(C)=O + [O]P(=O)(O)O | 97.4 |
| C-O | CC(=O)[CH]COP(=O)(O)O + [OH] | 91.7 |
| C-C | [CH3] + O=[C]C(O)COP(=O)(O)O | 89.6 |
| C-H | CC(=O)[C](O)COP(=O)(O)O + [H] | 83.9 |
| C-C | C[C]=O + O=P(O)(O)OC[CH]O | 79.3 |
| C-C | CC(=O)[CH]O + [CH2]OP(=O)(O)O | 76.5 |

**CC(=O)CC(CO)OP(=O)(O)O**

| bond | radicals formed | enthalpy of homolysis (kcal/mol) |
| --- | --- | --- |
| O-P | CC(=O)CC(CO)O[P](=O)O + [OH] | 125.9 |
| O-P | CC(=O)CC([O])CO + O=[P](O)O | 117.6 |
| O-H | CC(=O)CC(CO)OP([O])(=O)O + [H] | 115.6 |
| O-H | CC(=O)CC(C[O])OP(=O)(O)O + [H] | 106.6 |
| C-O | CC(=O)C[CH]CO + [O]P(=O)(O)O | 98.8 |
| C-O | [CH2]C(CC(C)=O)OP(=O)(O)O + [OH] | 97.7 |
| C-H | CC(=O)[CH]C(CO)OP(=O)(O)O + [H] | 95.4 |
| C-H | CC(=O)C[C](CO)OP(=O)(O)O + [H] | 95.2 |
| C-H | [CH2]C(=O)CC(CO)OP(=O)(O)O + [H] | 95.0 |
| C-H | CC(=O)CC([CH]O)OP(=O)(O)O + [H] | 91.8 |
| C-C | CC(=O)C[CH]OP(=O)(O)O + [CH2]O | 88.4 |
| C-C | [CH3] + O=[C]CC(CO)OP(=O)(O)O | 87.4 |
| C-C | [CH2]C(C)=O + O=P(O)(O)O[CH]CO | 87.2 |
| C-C | C[C]=O + [CH2]C(CO)OP(=O)(O)O | 86.0 |

**CC(=O)OC(O)COP(=O)(O)O**

| bond | radicals formed | enthalpy of homolysis (kcal/mol) |
| --- | --- | --- |
| O-P | CC(=O)OC(O)CO[P](=O)O + [OH] | 125.7 |
| O-H | CC(=O)OC(O)COP([O])(=O)O + [H] | 116.6 |
| O-P | CC(=O)OC(O)C[O] + O=[P](O)O | 114.5 |
| O-H | CC(=O)OC([O])COP(=O)(O)O + [H] | 107.3 |
| C-O | CC(=O)O[CH]COP(=O)(O)O + [OH] | 101.3 |
| C-H | CC(=O)OC(O)[CH]OP(=O)(O)O + [H] | 101.1 |
| C-H | [CH2]C(=O)OC(O)COP(=O)(O)O + [H] | 99.9 |
| C-O | C[C]=O + [O]C(O)COP(=O)(O)O | 99.0 |
| C-C | [CH3] + O=[C]OC(O)COP(=O)(O)O | 95.7 |
| C-O | [CH2]C(O)OC(C)=O + [O]P(=O)(O)O | 95.4 |
| C-H | CC(=O)O[C](O)COP(=O)(O)O + [H] | 92.9 |
| C-C | CC(=O)O[CH]O + [CH2]OP(=O)(O)O | 92.3 |
| C-O | CC([O])=O + O=P(O)(O)OC[CH]O | 88.3 |

**CC(C)(C)C(CO)OP(=O)(O)O**

| bond | radicals formed | enthalpy of homolysis (kcal/mol) |
| --- | --- | --- |
| O-P | CC(C)(C)C(CO)O[P](=O)O + [OH] | 125.1 |
| O-H | CC(C)(C)C(CO)OP([O])(=O)O + [H] | 116.2 |
| O-P | CC(C)(C)C([O])CO + O=[P](O)O | 116.1 |
| O-H | CC(C)(C)C(C[O])OP(=O)(O)O + [H] | 107.5 |
| C-H | [CH2]C(C)(C)C(CO)OP(=O)(O)O + [H] | 102.5 |
| C-O | CC(C)(C)[CH]CO + [O]P(=O)(O)O | 99.6 |
| C-H | CC(C)(C)[C](CO)OP(=O)(O)O + [H] | 98.4 |
| C-O | [CH2]C(OP(=O)(O)O)C(C)(C)C + [OH] | 98.1 |
| C-H | CC(C)(C)C([CH]O)OP(=O)(O)O + [H] | 93.7 |
| C-C | CC(C)(C)[CH]OP(=O)(O)O + [CH2]O | 90.6 |
| C-C | C[C](C)C + O=P(O)(O)O[CH]CO | 87.2 |
| C-C | [CH3] + C[C](C)C(CO)OP(=O)(O)O | 86.6 |

**CC(C)(C)C(O)COP(=O)(O)O**

| bond | radicals formed | enthalpy of homolysis (kcal/mol) |
| --- | --- | --- |
| O-P | CC(C)(C)C(O)CO[P](=O)O + [OH] | 125.4 |
| O-H | CC(C)(C)C(O)COP([O])(=O)O + [H] | 117.7 |
| O-P | CC(C)(C)C(O)C[O] + O=[P](O)O | 115.5 |
| O-H | CC(C)(C)C([O])COP(=O)(O)O + [H] | 107.7 |
| C-H | [CH2]C(C)(C)C(O)COP(=O)(O)O + [H] | 101.6 |
| C-O | CC(C)(C)[CH]COP(=O)(O)O + [OH] | 99.3 |
| C-H | CC(C)(C)C(O)[CH]OP(=O)(O)O + [H] | 98.8 |
| C-O | [CH2]C(O)C(C)(C)C + [O]P(=O)(O)O | 96.9 |
| C-H | CC(C)(C)[C](O)COP(=O)(O)O + [H] | 92.7 |
| C-C | CC(C)(C)[CH]O + [CH2]OP(=O)(O)O | 90.8 |
| C-C | [CH3] + C[C](C)C(O)COP(=O)(O)O | 86.6 |
| C-C | C[C](C)C + O=P(O)(O)OC[CH]O | 80.6 |

**CCC(O)COP(=O)(O)O**

| bond | radicals formed | enthalpy of homolysis (kcal/mol) |
| --- | --- | --- |
| O-P | CCC(O)CO[P](=O)O + [OH] | 127.8 |
| O-H | CCC(O)COP([O])(=O)O + [H] | 118.2 |
| O-P | CCC(O)C[O] + O=[P](O)O | 116.2 |
| O-H | CCC([O])COP(=O)(O)O + [H] | 109.2 |
| C-H | [CH2]CC(O)COP(=O)(O)O + [H] | 101.9 |
| C-O | CC[CH]COP(=O)(O)O + [OH] | 100.7 |
| C-H | CCC(O)[CH]OP(=O)(O)O + [H] | 100.4 |
| C-H | C[CH]C(O)COP(=O)(O)O + [H] | 100.2 |
| C-O | [CH2]C(O)CC + [O]P(=O)(O)O | 98.5 |
| C-H | CC[C](O)COP(=O)(O)O + [H] | 95.0 |
| C-C | CC[CH]O + [CH2]OP(=O)(O)O | 92.5 |
| C-C | [CH3] + [CH2]C(O)COP(=O)(O)O | 90.8 |
| C-C | [CH2]C + O=P(O)(O)OC[CH]O | 84.7 |